## Conformers of CC(C)(C)[C@H](Oc1ccc[nH]1)[C@@H](O)Cc1ncc(C(=O)O)[nH]1, calculated (isolated molecules, atoms numbered as in the SMILES, hydrogens last, machine-learned potential, ±0.4 kJ/mol)

conformer	shape	energy above the lowest (kJ/mol)
1	C1-C2-C5-O6 -71°; C2-C5-O6-C7 128°; C5-O6-C7-C8 -10°; C2-C5-C12-O13 54°; C5-C12-O13-H38 179°; hydrogen bond O13-H···N16 1.98 Å	0.00
2	C1-C2-C5-O6 -63°; C2-C5-O6-C7 108°; C5-O6-C7-C8 -143°; C2-C5-C12-O13 131°; C5-C12-O13-H38 -14°	0.35
3	C1-C2-C5-O6 63°; C2-C5-O6-C7 131°; C5-O6-C7-C8 112°; C2-C5-C12-O13 85°; C5-C12-O13-H38 33°; hydrogen bond N22-H···O13 2.13 Å	4.00
4	C1-C2-C5-O6 -65°; C2-C5-O6-C7 127°; C5-O6-C7-C8 40°; C2-C5-C12-O13 148°; C5-C12-O13-H38 -39°; hydrogen bond N22-H···O13 2.15 Å	4.90
5	C1-C2-C5-O6 77°; C2-C5-O6-C7 106°; C5-O6-C7-C8 36°; C2-C5-C12-O13 -180°; C5-C12-O13-H38 -51°; hydrogen bond N22-H···O13 2.12 Å	10.72